Calculated bond strengths (gas phase, 298.15 K, some bonds left out, machine-learned potential, ±0.5 kcal/mol):

CCN=CC=CN:

bond: radicals formed | bond dissociation enthalpy (kcal/mol)
C-H: CCN=C[C]=CN + [H] (hydrogen atom) | 116.0
C-C: [CH]=NCC + [CH]=CN | 112.0
C-H: CCN=CC=[C]N + [H] (hydrogen atom) | 109.6
C-N: [CH]=CC=NCC + [NH2] (amino radical) | 109.1
C-H: [CH2]CN=CC=CN + [H] (hydrogen atom) | 102.1
C-H: CCN=[C]C=CN + [H] (hydrogen atom) | 98.2
N-H: CCN=CC=C[NH] + [H] (hydrogen atom) | 90.7
C-H: C[CH]N=CC=CN + [H] (hydrogen atom) | 84.5
C-N: [CH2]C (ethyl radical) + [N]=CC=CN | 77.2
C-C: [CH3] (methyl radical) + [CH2]N=CC=CN | 73.2

CN(C)C=CC=N:

C-H: CN(C)C=[C]C=N + [H] (hydrogen atom) | 112.7
C-C: [CH]=CN(C)C + [CH]=N | 107.2
C-H: CN(C)[C]=CC=N + [H] (hydrogen atom) | 107.1
C-N: C[N]C + [CH]=CC=N | 99.2
C-H: CN(C)C=C[C]=N + [H] (hydrogen atom) | 95.5
N-H: CN(C)C=CC=[N] + [H] (hydrogen atom) | 91.2
C-H: [CH2]N(C)C=CC=N + [H] (hydrogen atom) | 90.5
C-N: [CH3] (methyl radical) + C[N]C=CC=N | 68.0

CN(C)C=CC=NS:

C-C: [CH]=CN(C)C + [CH]=NS | 110.5
C-H: CN(C)[C]=CC=NS + [H] (hydrogen atom) | 107.2
C-H: CN(C)C=[C]C=NS + [H] (hydrogen atom) | 103.9
C-N: C[N]C + [CH]=CC=NS | 99.6
C-H: [CH2]N(C)C=CC=NS + [H] (hydrogen atom) | 90.5
S-H: CN(C)C=CC=N[S] + [H] (hydrogen atom) | 75.3
C-N: [CH3] (methyl radical) + C[N]C=CC=NS | 64.2
N-S: CN(C)C=CC=[N] + [SH] (sulfanyl radical) | 58.8

CN(C)N=CC=CCO:

C-H: CN(C)N=CC=[C]CO + [H] (hydrogen atom) | 109.0
C-C: [CH]=NN(C)C + [CH]=CCO | 108.1
O-H: CN(C)N=CC=CC[O] + [H] (hydrogen atom) | 105.7
C-H: CN(C)N=C[C]=CCO + [H] (hydrogen atom) | 102.5
C-H: CN(C)N=[C]C=CCO + [H] (hydrogen atom) | 99.9
C-C: [CH]=CC=NN(C)C + [CH2]O | 98.7
C-H: [CH2]N(C)N=CC=CCO + [H] (hydrogen atom) | 90.5
C-O: [CH2]C=CC=NN(C)C + [OH] (hydroxyl radical) | 73.1
C-H: CN(C)N=CC=C[CH]O + [H] (hydrogen atom) | 68.7
C-N: [CH3] (methyl radical) + C[N]N=CC=CCO | 65.6
N-N: C[N]C + [N]=CC=CCO | 59.8

CN=CC=CP(C)C:

C-H: CN=C[C]=CP(C)C + [H] (hydrogen atom) | 110.3
C-C: [CH]=NC + [CH]=CP(C)C | 103.3
C-H: CN=CC=[C]P(C)C + [H] (hydrogen atom) | 102.6
C-H: CN=[C]C=CP(C)C + [H] (hydrogen atom) | 98.1
C-H: [CH2]P(C)C=CC=NC + [H] (hydrogen atom) | 98.1
C-P: [CH]=CC=NC + C[P]C | 85.5
C-H: [CH2]N=CC=CP(C)C + [H] (hydrogen atom) | 83.9
C-N: [CH3] (methyl radical) + CP(C)C=CC=[N] | 76.0
C-P: CN=CC=C[P]C + [CH3] (methyl radical) | 68.8

COC=CC=N:

C-H: CO[C]=CC=N + [H] (hydrogen atom) | 110.5
C-H: COC=[C]C=N + [H] (hydrogen atom) | 110.1
C-C: [CH]=COC + [CH]=N | 105.9
C-O: C[O] (methoxy radical) + [CH]=CC=N | 103.0
C-H: [CH2]OC=CC=N + [H] (hydrogen atom) | 99.5
C-H: COC=C[C]=N + [H] (hydrogen atom) | 96.0
N-H: COC=CC=[N] + [H] (hydrogen atom) | 91.4
C-O: [CH3] (methyl radical) + N=CC=C[O] | 61.0

COC=CC=NC#N:

C-C: [CH]=COC + [CH]=NC#N | 115.8
C-H: COC=[C]C=NC#N + [H] (hydrogen atom) | 113.8
C-H: CO[C]=CC=NC#N + [H] (hydrogen atom) | 111.3
C-N: COC=CC=[N] + [C]#N | 106.8
C-O: C[O] (methoxy radical) + [CH]=CC=NC#N | 105.9
C-H: COC=C[C]=NC#N + [H] (hydrogen atom) | 101.3
C-H: [CH2]OC=CC=NC#N + [H] (hydrogen atom) | 100.1
C-O: [CH3] (methyl radical) + N#CN=CC=C[O] | 63.3

COC=CC=NC1CC1:

C-H: COC=[C]C=NC1CC1 + [H] (hydrogen atom) | 113.1
C-H: CO[C]=CC=NC1CC1 + [H] (hydrogen atom) | 110.4
C-H: COC=CC=NC1[CH]C1 + [H] (hydrogen atom) | 110.3
C-C: [CH]=COC + [CH]=NC1CC1 | 107.8
C-O: C[O] (methoxy radical) + [CH]=CC=NC1CC1 | 103.2
C-H: [CH2]OC=CC=NC1CC1 + [H] (hydrogen atom) | 98.8
C-H: COC=C[C]=NC1CC1 + [H] (hydrogen atom) | 98.3
C-H: COC=CC=N[C]1CC1 + [H] (hydrogen atom) | 95.4
C-N: COC=CC=[N] + [CH]1CC1 | 87.6
C-O: [CH3] (methyl radical) + [O]C=CC=NC1CC1 | 57.6